Acidities of C=C(C)CC(=O)CC(O)c1ccc(C#N)cc1, calculated (isolated molecules, 298.15 K, ±0.6 kcal/mol)

ion formed: atom; deprotonation enthalpy (kcal/mol)
C=C(C)[CH-]C(=O)CC(O)c1ccc(C#N)cc1: C; 339.6
C=C(C)CC(=O)[CH-]C(O)c1ccc(C#N)cc1: C; 343.3
C=C(C)CC(=O)CC([O-])c1ccc(C#N)cc1: O; 348.0